Proton affinities, computed (isolated molecules, 298.15 K, ±1.9 kJ/mol)

**CC(=S)CN**

ion formed: atom | proton affinity (kJ/mol)
- CC(=S)C[NH3+]: N | 922.9
- CC(=[SH+])CN: S | 850.8

**CC(=O)c1cccc(F)c1**

- CC(=[OH+])c1cccc(F)c1: O | 839.9